## Effects of one substituent (calculated, gas phase, 298.15 K, from a machine-learned potential, ±0.02 eV)

### Bond dissociation enthalpy

substituent	molecule	product	bond dissociation enthalpy (eV)
methyl	Cc1ccnc(C2CC2)c1	Cc1[c]c(C2CC2)ncc1 + [H]	4.817
H	c1ccc(C2CC2)nc1	[c]1cccnc1C1CC1 + [H]	4.821
carbamoyl	NC(=O)c1ccnc(C2CC2)c1	NC(=O)c1[c]c(C2CC2)ncc1 + [H]	4.821
tert-butyl	CC(C)(C)c1ccnc(C2CC2)c1	CC(C)(C)c1[c]c(C2CC2)ncc1 + [H]	4.848
dimethylamino	CN(C)c1ccnc(C2CC2)c1	CN(C)c1[c]c(C2CC2)ncc1 + [H]	4.848
acetyl	CC(=O)c1ccnc(C2CC2)c1	CC(=O)c1[c]c(C2CC2)ncc1 + [H]	4.864
methylthio	CSc1ccnc(C2CC2)c1	CSc1[c]c(C2CC2)ncc1 + [H]	4.876
ethynyl	C#Cc1ccnc(C2CC2)c1	C#Cc1[c]c(C2CC2)ncc1 + [H]	4.879
bromo	Brc1ccnc(C2CC2)c1	Brc1[c]c(C2CC2)ncc1 + [H]	4.881
vinyl	C=Cc1ccnc(C2CC2)c1	C=Cc1[c]c(C2CC2)ncc1 + [H]	4.883
aminomethyl	NCc1ccnc(C2CC2)c1	NCc1[c]c(C2CC2)ncc1 + [H]	4.890
isopropyl	CC(C)c1ccnc(C2CC2)c1	CC(C)c1[c]c(C2CC2)ncc1 + [H]	4.893
phenyl	c1ccc(-c2ccnc(C3CC3)c2)cc1	[c]1c(-c2ccccc2)ccnc1C1CC1 + [H]	4.893
ethyl	CCc1ccnc(C2CC2)c1	CCc1[c]c(C2CC2)ncc1 + [H]	4.894
hydroxymethyl	OCc1ccnc(C2CC2)c1	OCc1[c]c(C2CC2)ncc1 + [H]	4.894
methoxy	COc1ccnc(C2CC2)c1	COc1[c]c(C2CC2)ncc1 + [H]	4.896
benzyl	c1ccc(Cc2ccnc(C3CC3)c2)cc1	[c]1c(Cc2ccccc2)ccnc1C1CC1 + [H]	4.898
cyclopropyl	c1cc(C2CC2)cc(C2CC2)n1	[c]1c(C2CC2)ccnc1C1CC1 + [H]	4.904
acetamido	CC(=O)Nc1ccnc(C2CC2)c1	CC(=O)Nc1[c]c(C2CC2)ncc1 + [H]	4.909
acetoxy	CC(=O)Oc1ccnc(C2CC2)c1	CC(=O)Oc1[c]c(C2CC2)ncc1 + [H]	4.921
formyl	O=Cc1ccnc(C2CC2)c1	O=Cc1[c]c(C2CC2)ncc1 + [H]	4.924
amino	Nc1ccnc(C2CC2)c1	Nc1[c]c(C2CC2)ncc1 + [H]	4.925
hydroxy	Oc1ccnc(C2CC2)c1	Oc1[c]c(C2CC2)ncc1 + [H]	4.925
mercapto	Sc1ccnc(C2CC2)c1	Sc1[c]c(C2CC2)ncc1 + [H]	4.928
fluoro	Fc1ccnc(C2CC2)c1	Fc1[c]c(C2CC2)ncc1 + [H]	4.935
methoxycarbonyl	COC(=O)c1ccnc(C2CC2)c1	COC(=O)c1[c]c(C2CC2)ncc1 + [H]	4.947
carboxy	O=C(O)c1ccnc(C2CC2)c1	O=C(O)c1[c]c(C2CC2)ncc1 + [H]	4.952
trifluoromethyl	FC(F)(F)c1ccnc(C2CC2)c1	FC(F)(F)c1[c]c(C2CC2)ncc1 + [H]	4.960
methylsulfonyl	CS(=O)(=O)c1ccnc(C2CC2)c1	CS(=O)(=O)c1[c]c(C2CC2)ncc1 + [H]	4.965
cyano	N#Cc1ccnc(C2CC2)c1	N#Cc1[c]c(C2CC2)ncc1 + [H]	4.974
chloro	Clc1ccnc(C2CC2)c1	Clc1[c]c(C2CC2)ncc1 + [H]	4.975
nitro	O=[N+]([O-])c1ccnc(C2CC2)c1	O=[N+]([O-])c1[c]c(C2CC2)ncc1 + [H]	5.026

substituent	molecule	product	bond dissociation enthalpy (eV)
formyl	O=CC1CC(=O)N1	O=C[C]1CC(=O)N1 + [H]	3.608
4-nitrophenyl	O=C1CC(c2ccc([N+](=O)[O-])cc2)N1	O=C1C[C](c2ccc([N+](=O)[O-])cc2)N1 + [H]	3.627
4-cyanophenyl	N#Cc1ccc(C2CC(=O)N2)cc1	N#Cc1ccc([C]2CC(=O)N2)cc1 + [H]	3.645
2-thienyl	O=C1CC(c2cccs2)N1	O=C1C[C](c2cccs2)N1 + [H]	3.656
acetyl	CC(=O)C1CC(=O)N1	CC(=O)[C]1CC(=O)N1 + [H]	3.674
4-(trifluoromethyl)phenyl	O=C1CC(c2ccc(C(F)(F)F)cc2)N1	O=C1C[C](c2ccc(C(F)(F)F)cc2)N1 + [H]	3.693
4-chlorophenyl	O=C1CC(c2ccc(Cl)cc2)N1	O=C1C[C](c2ccc(Cl)cc2)N1 + [H]	3.717
phenyl	O=C1CC(c2ccccc2)N1	O=C1C[C](c2ccccc2)N1 + [H]	3.729
4-methylphenyl	Cc1ccc(C2CC(=O)N2)cc1	Cc1ccc([C]2CC(=O)N2)cc1 + [H]	3.736
ethynyl	C#CC1CC(=O)N1	C#C[C]1CC(=O)N1 + [H]	3.747
dihydroxyboryl	O=C1CC(B(O)O)N1	O=C1C[C](B(O)O)N1 + [H]	3.747
4-aminophenyl	Nc1ccc(C2CC(=O)N2)cc1	Nc1ccc([C]2CC(=O)N2)cc1 + [H]	3.751
propynyl	CC#CC1CC(=O)N1	CC#C[C]1CC(=O)N1 + [H]	3.758
4-methoxyphenyl	COc1ccc(C2CC(=O)N2)cc1	COc1ccc([C]2CC(=O)N2)cc1 + [H]	3.758
carboxy	O=C1CC(C(=O)O)N1	O=C1C[C](C(=O)O)N1 + [H]	3.815
methoxycarbonyl	COC(=O)C1CC(=O)N1	COC(=O)[C]1CC(=O)N1 + [H]	3.838
cyano	N#CC1CC(=O)N1	N#C[C]1CC(=O)N1 + [H]	3.863
silyl	O=C1CC([SiH3])N1	O=C1C[C]([SiH3])N1 + [H]	3.892
dimethylphosphino	CP(C)C1CC(=O)N1	CP(C)[C]1CC(=O)N1 + [H]	4.010
nitro	O=C1CC([N+](=O)[O-])N1	O=C1C[C]([N+](=O)[O-])N1 + [H]	4.097
chloromethyl	O=C1CC(CCl)N1	O=C1C[C](CCl)N1 + [H]	4.138
amino	NC1CC(=O)N1	N[C]1CC(=O)N1 + [H]	4.173
cyclopropyl	O=C1CC(C2CC2)N1	O=C1C[C](C2CC2)N1 + [H]	4.178
2-hydroxyethyl	O=C1CC(CCO)N1	O=C1C[C](CCO)N1 + [H]	4.190
cyclobutyl	O=C1CC(C2CCC2)N1	O=C1C[C](C2CCC2)N1 + [H]	4.196
methylsulfonyl	CS(=O)(=O)C1CC(=O)N1	CS(=O)(=O)[C]1CC(=O)N1 + [H]	4.198
methyl	CC1CC(=O)N1	C[C]1CC(=O)N1 + [H]	4.202
tert-butyl	CC(C)(C)C1CC(=O)N1	CC(C)(C)[C]1CC(=O)N1 + [H]	4.208
fluoromethyl	O=C1CC(CF)N1	O=C1C[C](CF)N1 + [H]	4.214
allyl	C=CCC1CC(=O)N1	C=CC[C]1CC(=O)N1 + [H]	4.217
ethyl	CCC1CC(=O)N1	CC[C]1CC(=O)N1 + [H]	4.218
carboxymethyl	O=C(O)CC1CC(=O)N1	O=C(O)C[C]1CC(=O)N1 + [H]	4.229
chloro	O=C1CC(Cl)N1	O=C1C[C](Cl)N1 + [H]	4.231
bromo	O=C1CC(Br)N1	O=C1C[C](Br)N1 + [H]	4.231
propargyl	C#CCC1CC(=O)N1	C#CC[C]1CC(=O)N1 + [H]	4.253
hydroxymethyl	O=C1CC(CO)N1	O=C1C[C](CO)N1 + [H]	4.256
hydroxy	O=C1CC(O)N1	O=C1C[C](O)N1 + [H]	4.264
trifluoromethyl	O=C1CC(C(F)(F)F)N1	O=C1C[C](C(F)(F)F)N1 + [H]	4.296
trifluoromethoxy	O=C1CC(OC(F)(F)F)N1	O=C1C[C](OC(F)(F)F)N1 + [H]	4.369
fluoro	O=C1CC(F)N1	O=C1C[C](F)N1 + [H]	4.405

### Proton affinity

substituent	molecule	product	proton affinity (eV)
4-nitrophenyl	O=CCC(O)c1ccc([N+](=O)[O-])cc1	O=CCC([OH2+])c1ccc([N+](=O)[O-])cc1	8.372
mercapto	O=CCC(O)S	O=CCC([OH2+])S	8.449
fluoromethyl	O=CCC(O)CF	O=CCC([OH2+])CF	8.454
4-cyanophenyl	N#Cc1ccc(C(O)CC=O)cc1	N#Cc1ccc(C([OH2+])CC=O)cc1	8.455
methoxy	COC(O)CC=O	COC([OH2+])CC=O	8.483
carboxy	O=CCC(O)C(=O)O	O=CCC([OH2+])C(=O)O	8.500
chloromethyl	O=CCC(O)CCl	O=CCC([OH2+])CCl	8.511
4-(trifluoromethyl)phenyl	O=CCC(O)c1ccc(C(F)(F)F)cc1	O=CCC([OH2+])c1ccc(C(F)(F)F)cc1	8.542
silyl	O=CCC(O)[SiH3]	O=CCC([OH2+])[SiH3]	8.569
methylthio	CSC(O)CC=O	CSC([OH2+])CC=O	8.599
acetoxy	CC(=O)OC(O)CC=O	CC(=O)OC([OH2+])CC=O	8.611
carbamoyl	NC(=O)C(O)CC=O	NC(=O)C([OH2+])CC=O	8.617
methoxycarbonyl	COC(=O)C(O)CC=O	COC(=O)C([OH2+])CC=O	8.635
acetyl	CC(=O)C(O)CC=O	CC(=O)C([OH2+])CC=O	8.636
phenoxy	O=CCC(O)Oc1ccccc1	O=CCC([OH2+])Oc1ccccc1	8.654
4-chlorophenyl	O=CCC(O)c1ccc(Cl)cc1	O=CCC([OH2+])c1ccc(Cl)cc1	8.661
4-fluorophenyl	O=CCC(O)c1ccc(F)cc1	O=CCC([OH2+])c1ccc(F)cc1	8.679
dimethylphosphino	CP(C)C(O)CC=O	CP(C)C([OH2+])CC=O	8.697
dihydroxyboryl	O=CCC(O)B(O)O	O=CCC([OH2+])B(O)O	8.697
propargyl	C#CCC(O)CC=O	C#CCC([OH2+])CC=O	8.699
propynyl	CC#CC(O)CC=O	CC#CC([OH2+])CC=O	8.709
hydroxymethyl	O=CCC(O)CO	O=CCC([OH2+])CO	8.725
2-furyl	O=CCC(O)c1ccco1	O=CCC([OH2+])c1ccco1	8.732
ethyl	CCC(O)CC=O	CCC([OH2+])CC=O	8.741
isopropenyl	C=C(C)C(O)CC=O	C=C(C)C([OH2+])CC=O	8.750
2-thienyl	O=CCC(O)c1cccs1	O=CCC([OH2+])c1cccs1	8.753
phenyl	O=CCC(O)c1ccccc1	O=CCC([OH2+])c1ccccc1	8.774
isopropyl	CC(C)C(O)CC=O	CC(C)C([OH2+])CC=O	8.789
cyclobutyl	O=CCC(O)C1CCC1	O=CCC([OH2+])C1CCC1	8.791
cyclopropyl	O=CCC(O)C1CC1	O=CCC([OH2+])C1CC1	8.809
tert-butyl	CC(C)(C)C(O)CC=O	CC(C)(C)C([OH2+])CC=O	8.817
4-methylphenyl	Cc1ccc(C(O)CC=O)cc1	Cc1ccc(C([OH2+])CC=O)cc1	8.855
trimethylsilyl	C[Si](C)(C)C(O)CC=O	C[Si](C)(C)C([OH2+])CC=O	8.870
benzyl	O=CCC(O)Cc1ccccc1	O=CCC([OH2+])Cc1ccccc1	8.888
methoxymethyl	COCC(O)CC=O	COCC([OH2+])CC=O	8.907
4-methoxyphenyl	COc1ccc(C(O)CC=O)cc1	COc1ccc(C([OH2+])CC=O)cc1	8.911
carboxymethyl	O=CCC(O)CC(=O)O	O=CCC([OH2+])CC(=O)O	8.942
4-aminophenyl	Nc1ccc(C(O)CC=O)cc1	Nc1ccc(C([OH2+])CC=O)cc1	9.011
2-oxopropyl	CC(=O)CC(O)CC=O	CC(=O)CC([OH2+])CC=O	9.103
2-hydroxyethyl	O=CCC(O)CCO	O=CCC([OH2+])CCO	9.186